Computed forces (±9 meV/Å), one bond to hydrogen stretched or pressed. Atoms in the order of the SMILES, hydrogens last

molecule,bond,relaxed length (Å),length (Å),"force on H, away from its neighbour (meV/Å)",energy above the relaxed shape (meV)
c1coc([C@H]2C[C@H]2[C@@H]2CO2)c1,C7–H17,1.081,1.298,-4100,543
Nc1ccc(/C(=C\F)C2CC2)cc1,C10–H20,1.079,0.992,3959,159
CC(=O)CCC(=O)S(C)(=O)=O,C1–H14,1.085,0.999,3802,151
CP(C)[C@H](O)Cc1ccc([N+](=O)[O-])cc1,C9–H27,1.078,1.186,-2851,169
C=C(/C=C/Br)c1ccc(C#N)cc1,C1–H15,1.082,1.405,-4768,1041
C=C[C@](N)(O)CCl,C6–H14,1.085,1.301,-4055,538